**Calculated reaction enthalpies from bond strengths (isolated molecules, 298.15 K, bond dissociation enthalpies in kJ/mol, from a machine-learned potential, ±2 kJ/mol)**

NC(=O)C1CN(C=O)CCO1 + CCl (chloromethane) → CN1CCOC(C(N)=O)C1 + O=CCl
Broken: N-C in NC(=O)C1CN(C=O)CCO1 394.6, C-Cl in CCl (chloromethane) 349.7
Formed: N-C in CN1CCOC(C(N)=O)C1 339.8, C-Cl in O=CCl 347.1
ΔH = 744.3 - 686.9 = 57.4 kJ/mol